**Reaction enthalpies from bond strengths (computed, isolated molecules, 298.15 K, bond dissociation enthalpies in kcal/mol, machine-learned potential, ±0.5 kcal/mol)**

NC(=O)c1cnc(Cc2ccccc2)cn1 + N (ammonia) -> NCc1ccccc1 (aminomethylbenzene) + NC(=O)c1cnccn1: ΔH 14.7 kcal/mol
  broken: C-C in NC(=O)c1cnc(Cc2ccccc2)cn1 88.5, N-H in N (ammonia) 107.2
  formed: C-N in NCc1ccccc1 (aminomethylbenzene) 73.0, C-H in NC(=O)c1cnccn1 108.0

NC(=O)c1cnc(O)cn1 + CCl (chloromethane) -> COc1cnc(C(N)=O)cn1 + Cl (hydrogen chloride): ΔH 3.3 kcal/mol
  broken: O-H in NC(=O)c1cnc(O)cn1 96.9, C-Cl in CCl (chloromethane) 83.6
  formed: O-C in COc1cnc(C(N)=O)cn1 74.2, H-Cl in Cl (hydrogen chloride) 103.0

NCc1cnc(C(N)=O)cn1 + ClCl (chlorine) -> Cl (hydrogen chloride) + NC(=O)c1cnc(C(N)Cl)cn1: ΔH -33.9 kcal/mol
  broken: H-C in NCc1cnc(C(N)=O)cn1 73.5, Cl-Cl in ClCl (chlorine) 57.8
  formed: H-Cl in Cl (hydrogen chloride) 103.0, C-Cl in NC(=O)c1cnc(C(N)Cl)cn1 62.2

NCc1cnc(CN)cn1 + OO (hydrogen peroxide) -> NCc1cnc(O)cn1 + NCO: ΔH -63.8 kcal/mol
  broken: C-C in NCc1cnc(CN)cn1 92.2, O-O in OO (hydrogen peroxide) 50.1
  formed: C-O in NCc1cnc(O)cn1 113.7, C-O in NCO 92.4

NCc1cnc(N)cn1 + OO (hydrogen peroxide) -> O (water) + NCc1cnc(NO)cn1: ΔH -27.5 kcal/mol
  broken: H-N in NCc1cnc(N)cn1 93.2, O-O in OO (hydrogen peroxide) 50.1
  formed: H-O in O (water) 118.6, N-O in NCc1cnc(NO)cn1 52.2